Tautomers, computed (isolated molecules, 298.15 K, ±0.4 to 0.8 kcal/mol)

| tautomer A | tautomer B | ΔH (A to B) (kcal/mol) | ΔG (A to B) (kcal/mol) |
| --- | --- | --- | --- |
| Cc1ccc2nc(C)[nH]c2c1 | Cc1ccc2[nH]c(C)nc2c1 | 0.1 | 0.1 |
| Cc1ccc2nc(C)[nH]c2c1 | C=C1Nc2ccc(C)cc2N1 | 20.7 | 20.7 |
| CSC(C)CC(N)=O | CSC(C)CC(=N)O | 12.0 | 12.1 |
| CSC(C)CC(N)=O | CSC(C)C=C(N)O | 20.1 | 20.2 |
| CC(=O)C1CCCCC1C(N)=O | C=C(O)C1CCCCC1C(N)=O | 12.1 | 12.9 |
| CC(=O)C1CCCCC1C(N)=O | CC(=O)C1CCCCC1C(=N)O | 14.2 | 14.5 |
| CC(=O)C1CCCCC1C(N)=O | C=C(O)C1CCCCC1=C(N)O | 37.9 | 38.8 |
| CC(=O)C1CCCCC1C(N)=O | CC(O)=C1CCCCC1C(=N)O | 26.9 | 27.2 |
| CC(=O)NCOC(=O)c1cccc(C(C)(C)C)c1 | CC(O)=NCOC(=O)c1cccc(C(C)(C)C)c1 | 13.0 | 14.2 |
| CC(=O)NCOC(=O)c1cccc(C(C)(C)C)c1 | C=C(O)NCOC(=O)c1cccc(C(C)(C)C)c1 | 25.0 | 26.3 |
| Cc1cccc2cc(C(N)=O)[nH]c12 | Cc1cccc2c1=NC(C(N)=O)C=2 | 28.9 | 29.6 |
| Cc1cccc2cc(C(N)=O)[nH]c12 | Cc1cccc2c1=NC(=C(N)O)C=2 | 25.1 | 26.1 |
| Cc1cccc2cc(C(N)=O)[nH]c12 | Cc1cccc2cc(C(=N)O)[nH]c12 | 12.9 | 13.9 |
| Cc1cccc2cc(C(N)=O)[nH]c12 | Cc1cccc2c1=NC(C(=N)O)C=2 | 42.6 | 43.4 |
| CC(=O)Oc1ccc(C(N)=O)o1 | C=C(O)Oc1ccc(C(N)=O)o1 | 24.8 | 25.1 |
| CC(=O)Oc1ccc(C(N)=O)o1 | C=C(O)Oc1ccc(C(=N)O)o1 | 38.2 | 39.3 |
| CC(=O)Oc1ccc(C(N)=O)o1 | CC(=O)Oc1ccc(C(=N)O)o1 | 11.7 | 12.5 |
| O=CCNC(=O)CS | O=C(CS)NC=CO | 3.4 | 4.7 |
| O=CCNC(=O)CS | O=CCN=C(O)CS | 14.6 | 15.5 |
| O=CCNC(=O)CS | O=CCNC(O)C=S | 30.0 | 30.6 |
| O=CCNC(=O)CS | OC=CN=C(O)CS | 15.4 | 16.4 |
| C=Cc1cccc(NC[N+](=O)[O-])c1 | C=Cc1cccc(NC=[N+]([O-])O)c1 | 13.7 | 13.1 |